Computed acidities of C=COCC(=C)S (isolated molecules, 298.15 K, machine-learned potential, ±0.4 kcal/mol)

ion formed: atom, deprotonation enthalpy (kcal/mol)
- C=COCC(=C)[S-]: S, 339.3